# Computed conformers (isolated molecules, atoms numbered as in the SMILES, hydrogens last, ±0.4 kJ/mol)

## O=C(O)Cc1cccc(C(F)F)c1

| conformer | shape | energy above the lowest (kJ/mol) |
| --- | --- | --- |
| 1 | O1-C2-O3-H14 -2°; O1-C2-C4-C5 95°; C2-C4-C5-C6 -81°; C8-C9-C10-F11 -151° | 0.00 |
| 2 | O1-C2-O3-H14 -2°; O1-C2-C4-C5 96°; C2-C4-C5-C6 89°; C8-C9-C10-F11 31° | 0.28 |
| 3 | O1-C2-O3-H14 0°; O1-C2-C4-C5 -7°; C2-C4-C5-C6 -100°; C8-C9-C10-F11 -31° | 0.31 |
| 4 | O1-C2-O3-H14 -2°; O1-C2-C4-C5 94°; C2-C4-C5-C6 -80°; C8-C9-C10-F11 31° | 0.40 |
| 5 | O1-C2-O3-H14 0°; O1-C2-C4-C5 55°; C2-C4-C5-C6 104°; C8-C9-C10-F11 140° | 1.27 |

## CS(=O)(=O)c1cccs1

| conformer | shape | energy above the lowest (kJ/mol) |
| --- | --- | --- |
| 1 | C1-S2-C5-C6 -94° | 0.00 |
| 2 | C1-S2-C5-C6 -1° | 16.89 |